**Computed geometry (gas phase, Å, at the energy minimum)**

**CC(C)(CNN)c1cccc(C(F)F)c1[N+](=O)[O-], C11H15F2N3O2**

Rotational constants (GHz): 0.660, 0.332, 0.294

33
C11H15F2N3O2
C -0.614 -1.087 2.477
C 0.083 -1.083 1.111
C 1.540 -1.500 1.357
C -0.596 -2.161 0.242
N -1.984 -1.846 -0.074
N -2.048 -1.074 -1.276
C -0.030 0.300 0.457
C -1.016 1.194 0.894
C -1.174 2.457 0.348
C -0.329 2.899 -0.660
C 0.672 2.058 -1.120
C 1.613 2.522 -2.202
F 1.541 1.684 -3.271
F 1.254 3.754 -2.638
C 0.790 0.783 -0.565
N 1.855 -0.054 -1.143
O 1.529 -1.039 -1.782
O 3.008 0.315 -0.957
H -0.242 -0.289 3.119
H -1.693 -0.996 2.377
H -0.409 -2.038 2.968
H 2.079 -1.754 0.448
H 2.086 -0.713 1.878
H 1.550 -2.388 1.988
H -0.010 -2.331 -0.663
H -0.594 -3.085 0.826
H -2.498 -2.712 -0.182
H -2.933 -0.587 -1.286
H -2.001 -1.669 -2.098
H -1.686 0.888 1.680
H -1.957 3.103 0.717
H -0.437 3.883 -1.088
H 2.651 2.565 -1.883

**COc1c[nH]c2cc(S)ccc12, C9H9NOS**

Rotational constants (GHz): 2.523, 0.427, 0.366

21
C9H9NOS
C 0.794 -0.176 3.585
O 0.012 -0.529 2.462
C 0.426 0.038 1.305
C 1.458 0.909 1.076
N 1.484 1.207 -0.281
C 0.478 0.532 -0.914
C 0.100 0.532 -2.259
C -0.974 -0.263 -2.620
S -1.409 -0.330 -4.335
C -1.668 -1.038 -1.665
C -1.306 -1.009 -0.333
C -0.216 -0.220 0.054
H 1.830 -0.491 3.447
H 0.764 0.903 3.753
H 0.365 -0.691 4.438
H 2.175 1.342 1.750
H 2.141 1.821 -0.721
H 0.611 1.139 -2.994
H -2.730 -0.423 -4.157
H -2.489 -1.661 -1.990
H -1.847 -1.592 0.399

**CC/C=C/C=C/C(C)C, C9H16**

Rotational constants (GHz): 5.272, 0.460, 0.441

25
C9H16
C 3.978 -0.286 2.270
C 3.454 0.590 1.134
C 2.322 -0.057 0.402
C 1.080 0.437 0.325
C -0.011 -0.217 -0.376
C -1.256 0.273 -0.450
C -2.395 -0.379 -1.170
C -2.907 0.525 -2.290
C -3.526 -0.715 -0.200
H 4.825 0.182 2.769
H 4.304 -1.255 1.891
H 3.199 -0.463 3.010
H 3.127 1.555 1.525
H 4.270 0.791 0.435
H 2.534 -1.008 -0.079
H 0.856 1.384 0.808
H 0.215 -1.161 -0.864
H -1.477 1.219 0.041
H -2.026 -1.309 -1.612
H -3.734 0.053 -2.822
H -2.119 0.751 -3.006
H -3.270 1.469 -1.878
H -3.904 0.195 0.271
H -3.184 -1.384 0.588
H -4.356 -1.190 -0.723

**CC/C=C/C=C\C(C)C, C9H16**

Rotational constants (GHz): 3.696, 0.535, 0.525

25
C9H16
C -3.028 2.496 1.739
C -2.378 1.139 2.001
C -0.913 1.148 1.705
C -0.315 0.386 0.778
C 1.114 0.434 0.513
C 1.783 -0.292 -0.396
C 1.224 -1.309 -1.344
C 1.856 -2.676 -1.084
C 1.474 -0.873 -2.788
H -4.086 2.480 1.994
H -2.932 2.771 0.689
H -2.551 3.276 2.332
H -2.864 0.370 1.399
H -2.534 0.867 3.048
H -0.304 1.840 2.281
H -0.925 -0.300 0.201
H 1.677 1.132 1.122
H 2.857 -0.139 -0.472
H 0.147 -1.395 -1.193
H 1.664 -3.012 -0.067
H 2.938 -2.626 -1.224
H 1.463 -3.422 -1.775
H 1.087 -1.613 -3.488
H 1.000 0.084 -2.998
H 2.545 -0.766 -2.971

**CC/C=C\C=C/C(C)C, C9H16**

Rotational constants (GHz): 4.268, 0.551, 0.537

25
C9H16
C 1.486 -0.272 -3.925
C 0.900 0.786 -2.991
C -0.307 0.271 -2.271
C -0.467 0.120 -0.946
C 0.515 0.457 0.073
C 0.358 0.303 1.399
C -0.832 -0.243 2.128
C -1.344 0.783 3.138
C -0.459 -1.547 2.834
H 0.741 -0.606 -4.647
H 1.816 -1.142 -3.359
H 2.339 0.121 -4.478
H 1.661 1.120 -2.289
H 0.612 1.660 -3.581
H -1.130 -0.033 -2.910
H -1.409 -0.289 -0.605
H 1.457 0.867 -0.267
H 1.185 0.597 2.039
H -1.632 -0.455 1.419
H -0.561 1.030 3.857
H -2.195 0.388 3.692
H -1.650 1.703 2.643
H 0.352 -1.375 3.544
H -0.126 -2.298 2.119
H -1.310 -1.945 3.385

**CN(C)CNC(=O)[C@H](N)CN, C6H16N4O**

Rotational constants (GHz): 1.746, 0.654, 0.631

27
C6H16N4O
C 0.941 -1.685 1.540
N 1.913 -1.669 0.459
C 2.907 -0.635 0.673
C 1.290 -1.571 -0.839
N 0.539 -0.349 -1.083
C -0.799 -0.271 -0.931
O -1.517 -1.218 -0.640
C -1.388 1.121 -1.183
N -0.365 2.151 -1.012
C -2.607 1.311 -0.287
N -2.176 1.243 1.109
H 0.201 -2.461 1.354
H 0.413 -0.727 1.648
H 1.455 -1.899 2.476
H 2.471 0.373 0.743
H 3.629 -0.646 -0.143
H 3.439 -0.834 1.602
H 0.590 -2.394 -0.956
H 2.070 -1.646 -1.596
H 0.998 0.532 -1.257
H -1.708 1.125 -2.228
H -0.639 2.995 -1.494
H -0.320 2.374 -0.022
H -3.364 0.568 -0.545
H -3.019 2.303 -0.476
H -2.075 0.270 1.371
H -2.878 1.639 1.718